Relaxed molecules, calculated positions (Å). Atoms in the order of the SMILES, hydrogens last

## C=C[C@H](S/C=C\[SiH3])C(F)(F)F

Positions:
C1 -1.986 1.275 -1.736
C2 -1.509 0.039 -1.595
C3 -1.172 -0.549 -0.265
S4 0.628 -0.838 -0.105
C5 1.159 0.832 -0.081
C6 2.184 1.238 0.683
Si7 3.058 0.175 1.941
C8 -1.882 -1.872 -0.043
F9 -1.640 -2.369 1.169
F10 -3.204 -1.711 -0.153
F11 -1.514 -2.793 -0.940
H12 -2.180 1.903 -0.875
H13 -2.200 1.684 -2.712
H14 -1.309 -0.584 -2.458
H15 -1.488 0.109 0.545
H16 0.654 1.491 -0.779
H17 2.502 2.266 0.547
H18 4.057 1.013 2.632
H19 2.089 -0.347 2.922
H20 3.751 -0.961 1.302

Double bonds: C1=C2, C5=C6

Angles: C1–C2–C3 123°, C2–C3–S4 111°, C2–C3–C8 112°, S4–C3–C8 108°, C3–S4–C5 99°, S4–C5–C6 122°, C5–C6–Si7 125°, C3–C8–F9 112°, C3–C8–F10 110°, C3–C8–F11 112°, F9–C8–F10 107°, F9–C8–F11 108°, F10–C8–F11 107°

C3 [C@H]: H15, S4, C8 anticlockwise seen from C2
C5=C6 Z: S4 and Si7 on the same side

## CC(=O)OCC(=O)[S@](C)=O

Positions:
C1 -2.218 -1.609 1.586
C2 -1.265 -0.627 0.985
O3 -0.213 -0.275 1.454
O4 -1.728 -0.158 -0.197
C5 -0.835 0.732 -0.841
C6 0.409 -0.002 -1.294
O7 0.530 -1.188 -1.390
S8 1.805 1.129 -1.739
C9 2.730 0.649 -0.266
O10 1.316 2.514 -1.544
H11 -1.837 -1.941 2.544
H12 -2.325 -2.456 0.912
H13 -3.196 -1.151 1.704
H14 -0.550 1.566 -0.202
H15 -1.354 1.127 -1.714
H16 3.642 1.241 -0.273
H17 2.130 0.860 0.616
H18 2.958 -0.412 -0.342

Double bonds: C2=O3, C6=O7, S8=O10

Angles: C1–C2–O3 126°, C1–C2–O4 111°, O3–C2–O4 123°, C2–O4–C5 114°, O4–C5–C6 110°, C5–C6–O7 126°, C5–C6–S8 113°, O7–C6–S8 121°, C6–S8–C9 92°, C6–S8–O10 107°, C9–S8–O10 108°

## NNC(=S)Nc1ccc(F)cc1

Positions:
N1 -1.507 1.697 2.695
N2 -1.099 0.876 1.634
C3 -1.437 -0.431 1.562
S4 -2.515 -1.152 2.604
N5 -0.833 -1.147 0.572
C6 0.089 -0.675 -0.392
C7 1.314 -1.324 -0.538
C8 2.216 -0.912 -1.511
C9 1.883 0.165 -2.311
F10 2.756 0.577 -3.241
C11 0.676 0.832 -2.185
C12 -0.231 0.396 -1.227
H13 -1.523 1.117 3.530
H14 -2.478 1.941 2.528
H15 -0.268 1.195 1.165
H16 -1.028 -2.132 0.616
H17 1.558 -2.151 0.113
H18 3.168 -1.404 -1.642
H19 0.450 1.658 -2.840
H20 -1.193 0.877 -1.133

Double bond: C3=S4
Aromatic bonds: C6:C7, C6:C12, C7:C8, C8:C9, C9:C11, C11:C12

Angles: N1–N2–C3 122°, N2–C3–S4 123°, N2–C3–N5 116°, S4–C3–N5 121°, C3–N5–C6 127°, N5–C6–C7 119°, N5–C6–C12 121°, C7–C6–C12 120°, C6–C7–C8 120°, C7–C8–C9 119°, C8–C9–F10 119°, C8–C9–C11 122°, F10–C9–C11 119°, C9–C11–C12 119°, C6–C12–C11 120°